Calculated bond strengths (isolated molecules, 298.15 K, some bonds left out, ±2 kJ/mol):

C#CCCC(=S)OCc1cccs1

bond  radicals formed                              bond dissociation enthalpy (kJ/mol)
C-O   C#CCCC([O])=S + [CH2]c1cccs1                 205
C-C   C#C[CH2] + [CH2]C(=S)OCc1cccs1               286
C-H   C#CCCC(=S)O[CH]c1cccs1 + hydrogen atom, [H]  359
C-H   C#CC[CH]C(=S)OCc1cccs1 + hydrogen atom, [H]  371
C-C   C#CC[CH2] + S=[C]OCc1cccs1                   377
C-H   C#C[CH]CC(=S)OCc1cccs1 + hydrogen atom, [H]  377
C-O   C#CCC[C]=S + [O]Cc1cccs1                     406
C-C   C#CCCC(=S)O[CH2] + [c]1cccs1                 449
C-H   C#CCCC(=S)OCc1c[c]cs1 + hydrogen atom, [H]   484
C-H   C#CCCC(=S)OCc1[c]ccs1 + hydrogen atom, [H]   484
C-H   C#CCCC(=S)OCc1cc[c]s1 + hydrogen atom, [H]   492
C-C   [C]#C + [CH2]CC(=S)OCc1cccs1                 526
C-H   [C]#CCCC(=S)OCc1cccs1 + hydrogen atom, [H]   559

CN(CC(=O)O)C(=O)CC(N)=O

bond  radicals formed                                   bond dissociation enthalpy (kJ/mol)
C-C   [CH2]N(C)C(=O)CC(N)=O + O=[C]O                    354
C-C   CN([C]=O)CC(=O)O + [CH2]C(N)=O                    357
C-C   [CH2]C(=O)N(C)CC(=O)O + N[C]=O                    358
C-N   C[N]C(=O)CC(N)=O + [CH2]C(=O)O                    362
C-H   CN([CH]C(=O)O)C(=O)CC(N)=O + hydrogen atom, [H]   369
C-N   methyl radical, [CH3] + NC(=O)CC(=O)[N]CC(=O)O    383
C-N   C[N]CC(=O)O + NC(=O)C[C]=O                        390
C-H   CN(CC(=O)O)C(=O)[CH]C(N)=O + hydrogen atom, [H]   395
C-H   [CH2]N(CC(=O)O)C(=O)CC(N)=O + hydrogen atom, [H]  395
C-N   CN(CC(=O)O)C(=O)C[C]=O + amino radical, [NH2]     430
C-O   CN(C[C]=O)C(=O)CC(N)=O + hydroxyl radical, [OH]   458
N-H   CN(CC(=O)O)C(=O)CC([NH])=O + hydrogen atom, [H]   479